## Computed geometry (isolated molecules, Å, at the energy minimum)

19
C4H11NO2Si
H -1.264 -2.462 2.012
H 1.255 0.771 -1.997
C 0.622 -0.878 0.786
N -0.323 -0.271 -0.148
H 0.108 2.066 -2.411
C 0.940 1.788 -1.757
C -0.851 -1.023 -1.147
H 1.406 -0.151 1.001
O -0.634 -2.207 -1.311
H 0.742 -2.028 3.294
H -0.906 -0.301 2.997
H -0.805 1.422 0.955
H -1.395 1.379 -0.730
O 0.571 1.911 -0.396
H 1.769 2.468 -1.920
C -0.556 1.144 -0.068
H -1.516 -0.442 -1.803
Si -0.245 -1.457 2.357
H 1.081 -1.731 0.287
SMILES: COCN(C=O)C[SiH3]

17
C6H7NO3
C 0.836 2.172 -2.285
H 0.574 -1.207 3.431
H -1.663 -1.273 2.781
C -0.403 -0.936 -0.256
H -0.630 -1.789 -0.867
H 1.771 2.306 -1.743
C 0.058 0.337 -0.684
C -0.473 -0.810 1.089
H 0.128 2.890 -1.874
O -0.089 0.435 1.455
O 0.118 0.001 -2.988
O 0.256 -2.025 3.042
H -1.193 -2.660 1.793
N 0.252 1.154 0.324
H 0.982 2.346 -3.346
C -0.846 -1.719 2.208
C 0.323 0.778 -2.081
SMILES: CC(=O)c1cc(CO)on1